Computed enthalpies of isomers (gas phase, 298.15 K):

**C11H15NO5S (±3 kJ/mol)**

| isomer | relative enthalpy (kJ/mol) |
| --- | --- |
| C#CN1CC[C@@](CC)(S(C)(=O)=O)[C@H]1C(=O)C(=O)O | 243 |
| CCOc1cnc(CC(=O)[C@@]2(O)C[C@@H](C)OS2)o1 | 167 |
| COC(=O)[C@@]12CCC[C@]1(C(=O)O)SCN[C@@H]2C=O | 0 |

**C9H17NO4 (±1 kJ/mol)**

| isomer | relative enthalpy (kJ/mol) |
| --- | --- |
| COC(=O)N1C[C@@](O)(C(C)C)C[C@H]1O | 12 |
| COC(=O)N1C[C@@](O)(C(C)C)C[C@@H]1O | 0 |

**C17H21N5S (±1.4 kJ/mol)**

| isomer | relative enthalpy (kJ/mol) |
| --- | --- |
| C(=C/c1cccc(CS[C@@H]2CCCCCN2)n1)/c1cnncn1 | 20 |
| C(=C\c1cccc(CS[C@@H]2CCCCCN2)n1)/c1cnncn1 | 0 |

**C11H13BrFN3O3S2 (±1.3 kJ/mol)**

| isomer | relative enthalpy (kJ/mol) |
| --- | --- |
| COC(=O)S[C@@H]1NC[C@@](Br)([C@](O)(F)c2cccnn2)CS1 | 11 |
| COC(=O)S[C@@H]1NC[C@](Br)([C@@](O)(F)c2cccnn2)CS1 | 10 |
| COC(=O)S[C@@H]1NC[C@@](Br)([C@@](O)(F)c2cccnn2)CS1 | 4 |
| COC(=O)S[C@@H]1NC[C@](Br)([C@](O)(F)c2cccnn2)CS1 | 0 |

**C13H11NOS2 (±3 kJ/mol)**

| isomer | relative enthalpy (kJ/mol) |
| --- | --- |
| N#Cc1ccc(CSSCc2ccco2)cc1 | 84 |
| O=C(Nc1ccccc1)c1cc2c(s1)CCS2 | 0 |

**C11H21N3O4S2 (±1.3 kJ/mol)**

| isomer | relative enthalpy (kJ/mol) |
| --- | --- |
| CS[C@@]1(C(=O)[C@H]2C[C@@H](N[C@@H](O)NN)[C@@H](C)O2)CCOS1 | 6 |
| CS[C@@]1(C(=O)[C@@H]2C[C@H](N[C@@H](O)NN)[C@H](C)O2)CCOS1 | 2 |
| CS[C@@]1(C(=O)[C@H]2C[C@H](N[C@@H](O)NN)[C@@H](C)O2)CCOS1 | 2 |
| CS[C@@]1(C(=O)[C@@H]2C[C@@H](N[C@@H](O)NN)[C@@H](C)O2)CCOS1 | 0 |

**C18H31NO (±1.3 kJ/mol)**

| isomer | relative enthalpy (kJ/mol) |
| --- | --- |
| COC1CCN(/C=C\[C@@H]2CC[C@@H]3CCCC[C@@H]3C2)CC1 | 58 |
| COC1CCN(/C=C/[C@@H]2CC[C@@H]3CCCC[C@@H]3C2)CC1 | 49 |
| COC1CCN(/C=C/[C@@H]2CC[C@H]3CCCC[C@H]3C2)CC1 | 36 |
| COC1CCN(/C=C/[C@@H]2CC[C@H]3CCCC[C@@H]3C2)CC1 | 0 |

**C15H17N (±1.1 kJ/mol)**

| isomer | relative enthalpy (kJ/mol) |
| --- | --- |
| C=C(C)[C@@H]1CC[C@@H](c2ccc(C#N)cc2)C1 | 0 |
| C=C(C)[C@@H]1CC[C@H](c2ccc(C#N)cc2)C1 | 0 |